Calculated reaction enthalpies from bond strengths (gas phase, 298.15 K, bond dissociation enthalpies in kJ/mol, ±2 kJ/mol):

NCC1CCCC(CO)O1 + [H][H] → CO + NCC1CCCCO1; broken C-C in NCC1CCCC(CO)O1 362.2, H-H in [H][H] 435.4; formed C-H in CO 401.6, C-H in NCC1CCCCO1 402.5; ΔH 797.6 - 804.1 = -6.5 kJ/mol